# Bond dissociation enthalpy by substituent, calculated (isolated molecules, 298.15 K, from a machine-learned potential, ±0.6 kcal/mol)

substituent: molecule; product; bond dissociation enthalpy (kcal/mol)
aminomethyl: NCc1ccc2ccc(C(N)=O)nc2c1; NCc1c[c]c2ccc(C(N)=O)nc2c1 + [H]; 112.9
vinyl: C=Cc1ccc2ccc(C(N)=O)nc2c1; C=Cc1c[c]c2ccc(C(N)=O)nc2c1 + [H]; 113.0
hydroxymethyl: NC(=O)c1ccc2ccc(CO)cc2n1; NC(=O)c1ccc2[c]cc(CO)cc2n1 + [H]; 113.0
methylthio: CSc1ccc2ccc(C(N)=O)nc2c1; CSc1c[c]c2ccc(C(N)=O)nc2c1 + [H]; 113.1
mercapto: NC(=O)c1ccc2ccc(S)cc2n1; NC(=O)c1ccc2[c]cc(S)cc2n1 + [H]; 113.2
carbamoyl: NC(=O)c1ccc2ccc(C(N)=O)nc2c1; NC(=O)c1c[c]c2ccc(C(N)=O)nc2c1 + [H]; 113.3
methoxycarbonyl: COC(=O)c1ccc2ccc(C(N)=O)nc2c1; COC(=O)c1c[c]c2ccc(C(N)=O)nc2c1 + [H]; 113.4
trifluoromethyl: NC(=O)c1ccc2ccc(C(F)(F)F)cc2n1; NC(=O)c1ccc2[c]cc(C(F)(F)F)cc2n1 + [H]; 113.7

methyl: CC(=O)NCC(=O)Nc1cccc(C)c1; CC(=O)NCC(=O)[N]c1cccc(C)c1 + [H]; 97.6
ethyl: CCc1cccc(NC(=O)CNC(C)=O)c1; CCc1cccc([N]C(=O)CNC(C)=O)c1 + [H]; 97.7
acetoxy: CC(=O)NCC(=O)Nc1cccc(OC(C)=O)c1; CC(=O)NCC(=O)[N]c1cccc(OC(C)=O)c1 + [H]; 98.7
isopropyl: CC(=O)NCC(=O)Nc1cccc(C(C)C)c1; CC(=O)NCC(=O)[N]c1cccc(C(C)C)c1 + [H]; 100.1
methylsulfonyl: CC(=O)NCC(=O)Nc1cccc(S(C)(=O)=O)c1; CC(=O)NCC(=O)[N]c1cccc(S(C)(=O)=O)c1 + [H]; 100.5
cyano: CC(=O)NCC(=O)Nc1cccc(C#N)c1; CC(=O)NCC(=O)[N]c1cccc(C#N)c1 + [H]; 101.0
fluoro: CC(=O)NCC(=O)Nc1cccc(F)c1; CC(=O)NCC(=O)[N]c1cccc(F)c1 + [H]; 101.1
mercapto: CC(=O)NCC(=O)Nc1cccc(S)c1; CC(=O)NCC(=O)[N]c1cccc(S)c1 + [H]; 102.2